# Vibrations of C[C@@H](S)N1CCC[C@@H]2CS[C@](Nc3ncco3)(S(N)(=O)=O)C[C@@H]21, C13H22N4O3S3 (calculated, isolated molecules, harmonic)

Vibrational wavenumbers, cm⁻¹: 32, 41, 52, 64, 82, 89, 114, 123, 133, 166, 178, 191, 214, 238, 242, 245, 254, 266, 286, 304, 310, 322, 337, 355, 369, 391, 407, 427, 435, 477, 484, 490, 504, 540, 556, 599, 605, 608, 641, 657, 668, 718, 747, 755, 761, 769, 815, 835, 841, 863, 864, 882, 903, 913, 923, 931, 968, 979, 1001, 1012, 1029, 1043, 1061, 1078, 1091, 1103, 1125, 1133, 1142, 1148, 1153, 1156, 1162, 1188, 1191, 1192, 1203, 1226, 1250, 1265, 1271, 1285, 1295, 1314, 1340, 1352, 1366, 1378, 1384, 1391, 1394, 1401, 1408, 1413, 1417, 1449, 1480, 1489, 1494, 1495, 1500, 1507, 1526, 1546, 1592, 1614, 1655, 2698, 2917, 2960, 3022, 3042, 3051, 3055, 3056, 3065, 3074, 3082, 3092, 3099, 3114, 3131, 3152, 3154, 3279, 3317, 3378, 3572, 3593
Zero-point energy: 229.5 kcal/mol
Entropy at 298.15 K (vibrations below 60 cm^-1 counted as 60): 646.8 J/(mol K)
Rotational constants (GHz): 0.318, 0.155, 0.141